Conformers (computed, isolated molecules, atoms numbered as in the SMILES, hydrogens last, from a machine-learned potential, ±0.4 kJ/mol)

**C1CC[C@@H]2[C@@H](C1)CON2CO[C@H]1NC[C@H]2CCC[C@@H]21**

conformer: shape | relative energy (kJ/mol)
1: O8-N9-C10-O11 -65°; N9-C10-O11-C12 96°; C10-O11-C12-N13 73°; N9 on C4 equatorial; C7 on C5 equatorial | 0.0
2: O8-N9-C10-O11 -64°; N9-C10-O11-C12 179°; C10-O11-C12-N13 68°; N9 on C4 equatorial; C7 on C5 equatorial | 2.9
3: O8-N9-C10-O11 162°; N9-C10-O11-C12 -89°; C10-O11-C12-N13 -62°; N9 on C4 equatorial; C7 on C5 equatorial | 9.5
4: O8-N9-C10-O11 -66°; N9-C10-O11-C12 174°; C10-O11-C12-N13 172°; N9 on C4 equatorial; C7 on C5 equatorial | 9.9
5: O8-N9-C10-O11 67°; N9-C10-O11-C12 61°; C10-O11-C12-N13 149°; N9 on C4 equatorial; C7 on C5 equatorial | 13.2

**O=C(O[C@@H]1CC[C@@H]2SCC[C@@H]21)c1cn[nH]c1**

1: O1-C2-O3-C4 0°; C2-O3-C4-C5 -171°; O1-C2-C12-C13 -179° | 0.0
2: O1-C2-O3-C4 0°; C2-O3-C4-C5 -170°; O1-C2-C12-C13 0° | 0.6
3: O1-C2-O3-C4 1°; C2-O3-C4-C5 -148°; O1-C2-C12-C13 -1° | 1.0
4: O1-C2-O3-C4 -1°; C2-O3-C4-C5 -85°; O1-C2-C12-C13 179° | 1.2
5: O1-C2-O3-C4 1°; C2-O3-C4-C5 -81°; O1-C2-C12-C13 179° | 3.2

**O=C(O[C@@H]1CC[C@H]2SCC[C@@H]12)c1cn[nH]c1**

1: O1-C2-O3-C4 -1°; C2-O3-C4-C5 -169°; O1-C2-C12-C13 -180° | 0.0
2: O1-C2-O3-C4 -1°; C2-O3-C4-C5 -169°; O1-C2-C12-C13 1° | 0.9
3: O1-C2-O3-C4 1°; C2-O3-C4-C5 -169°; O1-C2-C12-C13 180° | 2.3
4: O1-C2-O3-C4 1°; C2-O3-C4-C5 -169°; O1-C2-C12-C13 -1° | 3.2
5: O1-C2-O3-C4 -1°; C2-O3-C4-C5 -82°; O1-C2-C12-C13 -180° | 3.6

**O=C(O[C@@H]1CC[C@H]2SCC[C@H]12)c1cn[nH]c1**

1: O1-C2-O3-C4 1°; C2-O3-C4-C5 -160°; O1-C2-C12-C13 -179° | 0.0
2: O1-C2-O3-C4 1°; C2-O3-C4-C5 -161°; O1-C2-C12-C13 -1° | 0.8
3: O1-C2-O3-C4 0°; C2-O3-C4-C5 -80°; O1-C2-C12-C13 178° | 1.6
4: O1-C2-O3-C4 0°; C2-O3-C4-C5 -78°; O1-C2-C12-C13 0° | 2.7